Calculated bond dissociation enthalpies of NC1CCCC2CCC12 (gas phase, 298.15 K, ±2 kJ/mol)

bond: radicals formed; bond dissociation enthalpy (kJ/mol)
C-H: NC1CCCC2[CH]CC12 + hydrogen atom, [H]; 425.8
C-H: NC1CCCC2C[CH]C12 + hydrogen atom, [H]; 422.0
N-H: [NH]C1CCCC2CCC12 + hydrogen atom, [H]; 421.6
C-H: NC1[CH]CCC2CCC12 + hydrogen atom, [H]; 416.5
C-H: NC1C[CH]CC2CCC12 + hydrogen atom, [H]; 416.0
C-H: NC1CCCC2CC[C]12 + hydrogen atom, [H]; 412.4
C-H: NC1CCC[C]2CCC21 + hydrogen atom, [H]; 409.6
C-H: NC1CC[CH]C2CCC12 + hydrogen atom, [H]; 407.9
C-H: N[C]1CCCC2CCC12 + hydrogen atom, [H]; 373.8
C-N: amino radical, [NH2] + [CH]1CCCC2CCC12; 352.7